# Conformers (computed, gas phase, atoms numbered as in the SMILES, hydrogens last, machine-learned potential, ±0.004 eV)

## CS(=O)(=O)/C=C(\c1ccc(F)cc1)C1CC1

conformer	shape	relative energy (eV)
1	C1-S2-C5-C6 -48°; C5-C6-C7-C8 -54°; C5-C6-C14-C15 -81°	0.000
2	C1-S2-C5-C6 -53°; C5-C6-C7-C8 -62°; C5-C6-C14-C15 17°	0.028
3	C1-S2-C5-C6 152°; C5-C6-C7-C8 54°; C5-C6-C14-C15 -17°	0.092

## CC(C)(CO)c1cncnc1C(F)F

conformer	shape	relative energy (eV)
1	C1-C2-C4-O5 65°; C2-C4-O5-H23 95°; C1-C2-C6-C7 18°; N10-C11-C12-F13 -105°	0.000
2	C1-C2-C4-O5 -176°; C2-C4-O5-H23 -169°; C1-C2-C6-C7 143°; N10-C11-C12-F13 134°	0.049
3	C1-C2-C4-O5 59°; C2-C4-O5-H23 81°; C1-C2-C6-C7 18°; N10-C11-C12-F13 -105°	0.073
4	C1-C2-C4-O5 64°; C2-C4-O5-H23 -172°; C1-C2-C6-C7 -137°; N10-C11-C12-F13 105°	0.076
5	C1-C2-C4-O5 61°; C2-C4-O5-H23 67°; C1-C2-C6-C7 -143°; N10-C11-C12-F13 -133°	0.096

## C=CC/C=C/CSC

conformer	shape	relative energy (eV)
1	C1-C2-C3-C4 -116°; C2-C3-C4-C5 -117°; C4-C5-C6-S7 -113°; C5-C6-S7-C8 66°	0.000
2	C1-C2-C3-C4 7°; C2-C3-C4-C5 -121°; C4-C5-C6-S7 -116°; C5-C6-S7-C8 64°	0.003
3	C1-C2-C3-C4 -118°; C2-C3-C4-C5 -114°; C4-C5-C6-S7 114°; C5-C6-S7-C8 -66°	0.007
4	C1-C2-C3-C4 -10°; C2-C3-C4-C5 116°; C4-C5-C6-S7 -114°; C5-C6-S7-C8 66°	0.013
5	C1-C2-C3-C4 116°; C2-C3-C4-C5 -11°; C4-C5-C6-S7 -112°; C5-C6-S7-C8 66°	0.017